## Conformers of CC#CN[C@H](C(=O)O)C1CCC1 (calculated, gas phase, atoms numbered as in the SMILES, hydrogens last, machine-learned potential, ±0.4 kJ/mol)

conformer	shape	relative energy (kJ/mol)
1	C3-N4-C5-C6 -72°; N4-C5-C6-O7 -34°; C5-C6-O8-H18 177°; N4-C5-C9-C10 -67°	0.0
2	C3-N4-C5-C6 -91°; N4-C5-C6-O7 -22°; C5-C6-O8-H18 177°; N4-C5-C9-C10 -54°	0.4
3	C3-N4-C5-C6 -148°; N4-C5-C6-O7 -1°; C5-C6-O8-H18 -180°; N4-C5-C9-C10 -167°	1.2
4	C3-N4-C5-C6 180°; N4-C5-C6-O7 -33°; C5-C6-O8-H18 176°; N4-C5-C9-C10 -72°	1.5
5	C3-N4-C5-C6 -67°; N4-C5-C6-O7 -36°; C5-C6-O8-H18 178°; N4-C5-C9-C10 63°	2.5